## Enthalpies of homolysis of C(CCC1CC1)CC1CC1, calculated (isolated molecules, 298.15 K, from a machine-learned potential, ±2 kJ/mol)

bond  radicals formed                            enthalpy of homolysis (kJ/mol)
C-H   [CH]1CC1CCCCC1CC1 + hydrogen atom ([H])    455.0
C-H   C(CCC1CC1)C[C]1CC1 + hydrogen atom ([H])   444.1
C-H   [CH](CCC1CC1)CC1CC1 + hydrogen atom ([H])  414.1
C-C   [CH2]CCCC1CC1 + [CH]1CC1                   411.0
C-H   [CH](CCCC1CC1)C1CC1 + hydrogen atom ([H])  405.2
C-C   [CH2]CC1CC1 + [CH2]CC1CC1                  372.1
C-C   [CH2]CCC1CC1 + [CH2]C1CC1                  360.6